Distorted molecules: calculated positions (Å) and forces (meV/Å, ±9); atoms in the order of the SMILES, hydrogens last

# C=CC/C=C/OCC(=C)P(C)C

Energy above the relaxed shape: 1762 meV

atom x y z Fx Fy Fz
C1 -0.240 4.764 -1.552 -4698 7230 -3785
C2 0.483 3.800 -1.286 4417 -5995 4002
C3 0.705 2.551 -2.055 -80 -250 -1920
C4 0.159 1.301 -1.412 -2904 2890 -1038
C5 0.824 0.254 -1.078 5282 -1387 355
O6 0.526 -0.876 -0.446 -2324 -368 620
C7 -0.926 -0.975 -0.170 1367 -1813 -959
C8 -1.147 -2.244 0.590 -2227 -3588 -1125
C9 -1.991 -3.292 0.036 2698 6661 -797
P10 -0.316 -2.599 2.224 -1165 -721 -1294
C11 1.320 -3.078 1.622 1020 -1812 791
C12 0.014 -0.943 2.784 -945 874 329
H13 -0.693 4.910 -2.653 778 -448 2637
H14 -0.344 5.654 -0.873 -8 -1104 -808
H15 0.954 3.726 -0.259 -497 300 -1061
H16 0.276 2.738 -3.084 119 -516 906
H17 1.753 2.385 -2.245 617 123 89
H18 -0.916 1.361 -1.298 -82 -226 260
H19 1.959 0.233 -1.220 -1535 278 -60
H20 -1.404 -1.000 -1.156 -220 78 292
H21 -1.252 -0.147 0.401 -185 1101 496
H22 -2.271 -4.065 0.627 -725 -2439 1407
H23 -2.469 -3.044 -0.947 440 -710 1015
H24 1.829 -2.338 0.999 -201 -266 13
H25 1.203 -4.100 1.100 423 1644 720
H26 1.922 -3.240 2.588 -578 69 -1442
H27 0.543 -1.081 3.721 180 479 147
H28 0.564 -0.349 2.058 194 94 156
H29 -0.977 -0.467 2.982 840 -180 53

# CP(C)CCc1ccc(N)cc1

Energy above the relaxed shape: 417 meV

atom x y z Fx Fy Fz
C1 1.885 0.670 0.074 839 2131 -902
P2 1.605 0.218 -1.683 180 -139 -166
C3 3.302 -0.412 -2.128 -385 -359 1899
C4 0.779 -1.415 -1.485 -443 381 -520
C5 -0.742 -1.320 -1.396 -439 -964 -386
C6 -1.232 -0.512 -0.247 -112 776 -172
C7 -1.652 0.804 -0.404 204 -784 1555
C8 -1.989 1.607 0.679 -305 304 -559
C9 -1.945 1.079 1.946 -162 -458 2153
N10 -2.297 1.876 3.074 2120 -1673 -1400
C11 -1.519 -0.275 2.159 -670 2273 -1351
C12 -1.189 -1.001 1.039 781 -1979 1107
H13 0.962 0.991 0.547 -36 79 3
H14 2.626 1.541 0.064 -1046 -983 128
H15 2.329 -0.105 0.630 507 -1131 723
H16 3.992 0.414 -2.041 272 158 -149
H17 3.605 -1.201 -1.389 -149 593 -622
H18 3.318 -0.829 -3.107 -5 -188 -771
H19 1.057 -2.001 -2.354 -13 -159 -260
H20 1.133 -1.945 -0.632 565 -361 841
H21 -1.118 -0.893 -2.324 -94 11 -75
H22 -1.156 -2.356 -1.318 250 672 -106
H23 -1.678 1.197 -1.352 -110 937 -2113
H24 -2.341 2.634 0.521 229 -436 80
H25 -2.868 2.632 2.903 -1340 1625 -411
H26 -2.521 1.365 3.878 -394 -574 1030
H27 -1.483 -0.663 3.142 81 -420 731
H28 -0.822 -2.035 1.216 -326 666 -287

# COc1ccc(CC(=O)O/N=C\O)cc1

Energy above the relaxed shape: 651 meV

atom x y z Fx Fy Fz
C1 -0.017 -4.386 0.651 -1899 1106 574
O2 0.296 -3.230 1.444 104 -121 -485
C3 0.501 -2.046 0.762 -526 -2621 1933
C4 0.809 -0.978 1.556 1118 2258 2744
C5 1.049 0.285 1.024 -1096 -2837 -3378
C6 0.937 0.456 -0.411 543 49 2811
C7 1.207 1.792 -1.038 -27 -1003 -633
C8 0.000 2.253 -1.732 -2433 995 -2056
O9 -0.229 2.191 -2.923 672 -129 1463
O10 -1.075 2.808 -0.993 1104 -689 -834
N11 -0.794 2.916 0.365 -164 234 1026
C12 -1.868 3.274 0.971 466 -181 -1151
O13 -3.049 3.487 0.401 -282 68 42
C14 0.626 -0.650 -1.120 -611 -1336 -2380
C15 0.390 -1.937 -0.558 -5 1264 -3236
H16 -0.163 -5.173 1.372 138 -288 125
H17 -1.009 -4.239 0.124 1134 -104 347
H18 0.756 -4.626 -0.038 659 -150 -602
H19 0.943 -1.106 2.680 -372 -67 -1724
H20 1.284 1.093 1.581 698 2295 1946
H21 1.980 1.727 -1.788 157 -104 -253
H22 1.507 2.473 -0.308 389 1096 1203
H23 -1.813 3.446 2.012 -56 67 809
H24 -2.966 3.315 -0.548 82 -7 107
H25 0.532 -0.556 -2.229 83 -107 972
H26 0.144 -2.743 -1.260 125 313 631